**Calculated isomers (isolated molecules, 298.15 K)**

C6H4N4O2S (±2 kJ/mol):

isomer: ΔH relative to the lowest isomer listed (kJ/mol)
O=C(Nc1ccsn1)c1cnon1: 0
Cc1nc2nsnc2cc1[N+](=O)[O-]: 93
Oc1snnc1/C=C/c1conn1: 131
C#Cc1nnc(/C=N\O/C=N\O)s1: 386

C12H10N2O4 (±3 kJ/mol):

CC(=O)c1c(Oc2cocn2)ccc2c1OCN2: 0
N#CC/C(O)=C/C(=O)Cc1ccc([N+](=O)[O-])cc1: 123
N#CCCOC(=O)/C=C/c1ccc([N+](=O)[O-])cc1: 137
OCc1oncc1OCc1ccc2conc2c1: 231
CC#C/C=N\OC(=O)Cc1ccc([N+](=O)[O-])cc1: 386

C7H13NO3 (±0.9 kJ/mol):

CC(C)(C)[C@H](O)/C=C/[N+](=O)[O-]: 0
CC(C)(C)[C@H](O)/C=C\[N+](=O)[O-]: 8

C5H8FNO (±0.8 kJ/mol):

N/C=C\C(=O)CCF: 0
N/C=C/C(=O)CCF: 20

C8H10O3 (±0.9 kJ/mol):

O=C(O)[C@H]1C[C@H]1/C=C/[C@@H]1CO1: 0
O=C(O)[C@H]1C[C@H]1/C=C\[C@@H]1CO1: 3
O=C(O)[C@H]1C[C@H]1/C=C\[C@H]1CO1: 3
O=C(O)[C@H]1C[C@H]1/C=C/[C@H]1CO1: 3

C10H15NO2 (±2 kJ/mol):

NC(=O)[C@H]1CC[C@H](C2CCC2)C1=O: 0
C=C[C@H](N/C=C\C1CC1)OC(C)=O: 164
COCCN(C)/C=C/c1ccco1: 194

C14H25NO3S (±1.2 kJ/mol):

CC(C)(C)[C@]1(CCO)CC[C@@H]2CCC[C@]2([N+](=O)[O-])S1: 0
CC(C)(C)[C@]1(CCO)CC[C@H]2CCC[C@@]2([N+](=O)[O-])S1: 2
CC(C)(C)[C@]1(CCO)CC[C@H]2CCC[C@]2([N+](=O)[O-])S1: 7
CC(C)(C)[C@]1(CCO)CC[C@@H]2CCC[C@@]2([N+](=O)[O-])S1: 16

C15H27FN2OS (±1.3 kJ/mol):

CC[C@]1(F)[C@H](N(C)C)SCO[C@H]2CCN[C@H]3CCC[C@]321: 0
CC[C@]1(F)[C@H](N(C)C)SCO[C@@H]2CCN[C@@H]3CCC[C@@]321: 3
CC[C@]1(F)[C@H](N(C)C)SCO[C@H]2CCN[C@@H]3CCC[C@@]321: 25
CC[C@]1(F)[C@@H](N(C)C)SCO[C@@H]2CCN[C@H]3CCC[C@]231: 63